**Bond lengths and angles, computed (gas phase, atoms numbered as in the SMILES, hydrogens last)**

CC(=O)N[C@H]1CCC[C@H](C(C)(C)C)O1

| bond | length (Å) |
| --- | --- |
| C1-C2 | 1.507 |
| C2=O3 | 1.217 |
| C2-N4 | 1.372 |
| N4-C5 | 1.440 |
| C5-C6 | 1.522 |
| C6-C7 | 1.525 |
| C7-C8 | 1.526 |
| C8-C9 | 1.522 |
| C9-C10 | 1.535 |
| C10-C11 | 1.529 |
| C10-C12 | 1.527 |
| C10-C13 | 1.528 |
| C9-O14 | 1.430 |
| O14-C5 | 1.420 |
| C1-H15 | 1.084 |
| C1-H16 | 1.090 |
| C1-H17 | 1.089 |
| N4-H18 | 1.007 |
| C5-H19 | 1.088 |
| C6-H20 | 1.090 |
| C6-H21 | 1.090 |
| C7-H22 | 1.090 |
| C7-H23 | 1.094 |
| C8-H24 | 1.090 |
| C8-H25 | 1.092 |
| C9-H26 | 1.100 |
| C11-H27 | 1.091 |
| C11-H28 | 1.092 |
| C11-H29 | 1.088 |
| C12-H30 | 1.090 |
| C12-H31 | 1.091 |
| C12-H32 | 1.089 |
| C13-H33 | 1.089 |
| C13-H34 | 1.090 |
| C13-H35 | 1.092 |

| angle | value (degrees) |
| --- | --- |
| C1-C2-O3 | 122.8 |
| C1-C2-N4 | 116.5 |
| O3-C2-N4 | 120.7 |
| C2-N4-C5 | 125.6 |
| N4-C5-C6 | 110.1 |
| N4-C5-O14 | 113.0 |
| C6-C5-O14 | 110.7 |
| C5-C6-C7 | 110.9 |
| C6-C7-C8 | 110.0 |
| C7-C8-C9 | 109.9 |
| C8-C9-C10 | 116.1 |
| C8-C9-O14 | 109.6 |
| C10-C9-O14 | 107.2 |
| C9-C10-C11 | 108.4 |

CC(=O)N[C@H]1CCC[C@@H](C(C)(C)C)O1

| bond | length (Å) |
| --- | --- |
| C1-C2 | 1.508 |
| C2=O3 | 1.214 |
| C2-N4 | 1.370 |
| N4-C5 | 1.428 |
| C5-C6 | 1.516 |
| C6-C7 | 1.524 |
| C7-C8 | 1.526 |
| C8-C9 | 1.523 |
| C9-C10 | 1.534 |
| C10-C11 | 1.529 |
| C10-C12 | 1.528 |
| C10-C13 | 1.527 |
| C9-O14 | 1.427 |
| O14-C5 | 1.420 |
| C1-H15 | 1.088 |
| C1-H16 | 1.086 |
| C1-H17 | 1.088 |
| N4-H18 | 1.005 |
| C5-H19 | 1.094 |
| C6-H20 | 1.094 |
| C6-H21 | 1.090 |
| C7-H22 | 1.090 |
| C7-H23 | 1.094 |
| C8-H24 | 1.092 |
| C8-H25 | 1.090 |
| C9-H26 | 1.102 |
| C11-H27 | 1.091 |
| C11-H28 | 1.088 |
| C11-H29 | 1.091 |
| C12-H30 | 1.092 |
| C12-H31 | 1.090 |
| C12-H32 | 1.090 |
| C13-H33 | 1.089 |
| C13-H34 | 1.090 |
| C13-H35 | 1.091 |

| angle | value (degrees) |
| --- | --- |
| C1-C2-O3 | 122.0 |
| C1-C2-N4 | 115.3 |
| O3-C2-N4 | 122.7 |
| C2-N4-C5 | 121.4 |
| N4-C5-C6 | 111.8 |
| N4-C5-O14 | 107.7 |
| C6-C5-O14 | 110.2 |
| C5-C6-C7 | 109.6 |
| C6-C7-C8 | 110.7 |
| C7-C8-C9 | 110.1 |
| C8-C9-C10 | 116.1 |
| C8-C9-O14 | 109.3 |
| C10-C9-O14 | 107.5 |
| C9-C10-C11 | 108.3 |

CC(C)C(=C=O)Cc1ccc(F)cc1

| bond | length (Å) |
| --- | --- |
| C1-C2 | 1.526 |
| C2-C3 | 1.523 |
| C2-C4 | 1.515 |
| C4=C5 | 1.314 |
| C5=O6 | 1.167 |
| C4-C7 | 1.513 |
| C7-C8 | 1.511 |
| C8:C9 | 1.396 |
| C9:C10 | 1.388 |
| C10:C11 | 1.385 |
| C11-F12 | 1.344 |
| C11:C13 | 1.380 |
| C13:C14 | 1.393 |
| C14:C8 | 1.392 |
| C1-H15 | 1.091 |
| C1-H16 | 1.090 |
| C1-H17 | 1.090 |
| C2-H18 | 1.095 |
| C3-H19 | 1.090 |
| C3-H20 | 1.089 |
| C3-H21 | 1.092 |
| C7-H22 | 1.091 |
| C7-H23 | 1.092 |
| C9-H24 | 1.082 |
| C10-H25 | 1.080 |
| C13-H26 | 1.080 |
| C14-H27 | 1.082 |

| angle | value (degrees) |
| --- | --- |
| C1-C2-C3 | 110.7 |
| C1-C2-C4 | 110.9 |
| C3-C2-C4 | 112.0 |
| C2-C4-C5 | 120.6 |
| C2-C4-C7 | 120.6 |
| C5-C4-C7 | 118.8 |
| C4-C5-O6 | 179.6 |
| C4-C7-C8 | 112.3 |
| C7-C8-C9 | 120.5 |
| C7-C8-C14 | 120.9 |
| C9-C8-C14 | 118.7 |
| C8-C9-C10 | 121.1 |
| C9-C10-C11 | 118.5 |
| C10-C11-F12 | 118.8 |

C=C[C@H](O)Cc1ccc(C)nc1

| bond | length (Å) |
| --- | --- |
| C1=C2 | 1.332 |
| C2-C3 | 1.496 |
| C3-O4 | 1.427 |
| C3-C5 | 1.525 |
| C5-C6 | 1.501 |
| C6:C7 | 1.392 |
| C7:C8 | 1.387 |
| C8:C9 | 1.394 |
| C9-C10 | 1.499 |
| C9:N11 | 1.338 |
| N11:C12 | 1.333 |
| C12:C6 | 1.393 |
| C1-H13 | 1.082 |
| C1-H14 | 1.080 |
| C2-H15 | 1.085 |
| C3-H16 | 1.096 |
| O4-H17 | 0.959 |
| C5-H18 | 1.091 |
| C5-H19 | 1.092 |
| C7-H20 | 1.081 |
| C8-H21 | 1.081 |
| C10-H22 | 1.088 |
| C10-H23 | 1.089 |
| C10-H24 | 1.089 |
| C12-H25 | 1.085 |

| angle | value (degrees) |
| --- | --- |
| C1-C2-C3 | 123.6 |
| C2-C3-O4 | 110.4 |
| C2-C3-C5 | 111.6 |
| O4-C3-C5 | 106.4 |
| C3-C5-C6 | 113.0 |
| C5-C6-C7 | 122.5 |
| C5-C6-C12 | 120.6 |
| C7-C6-C12 | 116.8 |
| C6-C7-C8 | 119.2 |
| C7-C8-C9 | 119.6 |
| C8-C9-C10 | 121.8 |
| C8-C9-N11 | 121.8 |
| C10-C9-N11 | 116.4 |
| C9-N11-C12 | 117.8 |

C=Cc1ccc(S(=O)(=O)Cc2cnsc2)cc1OCC

| bond | length (Å) |
| --- | --- |
| C1=C2 | 1.336 |
| C2-C3 | 1.468 |
| C3:C4 | 1.394 |
| C4:C5 | 1.389 |
| C5:C6 | 1.387 |
| C6-S7 | 1.758 |
| S7=O8 | 1.435 |
| S7=O9 | 1.433 |
| S7-C10 | 1.796 |
| C10-C11 | 1.490 |
| C11:C12 | 1.420 |
| C12:N13 | 1.318 |
| N13:S14 | 1.646 |
| S14:C15 | 1.695 |
| C6:C16 | 1.393 |
| C16:C17 | 1.391 |
| C17-O18 | 1.353 |
| O18-C19 | 1.427 |
| C19-C20 | 1.507 |
| C17:C3 | 1.411 |
| C15:C11 | 1.372 |
| C1-H21 | 1.080 |
| C1-H22 | 1.081 |
| C2-H23 | 1.081 |
| C4-H24 | 1.081 |
| C5-H25 | 1.080 |
| C10-H26 | 1.089 |
| C10-H27 | 1.090 |
| C12-H28 | 1.082 |
| C15-H29 | 1.078 |
| C16-H30 | 1.079 |
| C19-H31 | 1.093 |
| C19-H32 | 1.093 |
| C20-H33 | 1.089 |
| C20-H34 | 1.088 |
| C20-H35 | 1.088 |

| angle | value (degrees) |
| --- | --- |
| C1-C2-C3 | 124.7 |
| C2-C3-C4 | 122.1 |
| C2-C3-C17 | 119.3 |
| C4-C3-C17 | 118.6 |
| C3-C4-C5 | 121.8 |
| C4-C5-C6 | 118.2 |
| C5-C6-S7 | 119.4 |
| C5-C6-C16 | 122.0 |
| S7-C6-C16 | 118.4 |
| C6-S7-O8 | 108.7 |
| C6-S7-O9 | 109.0 |
| C6-S7-C10 | 102.9 |
| O8-S7-O9 | 120.8 |
| O8-S7-C10 | 107.1 |

CS/C=C(/Oc1ccccc1)C1CC1

| bond | length (Å) |
| --- | --- |
| C1-S2 | 1.803 |
| S2-C3 | 1.749 |
| C3=C4 | 1.338 |
| C4-O5 | 1.389 |
| O5-C6 | 1.373 |
| C6:C7 | 1.393 |
| C7:C8 | 1.387 |
| C8:C9 | 1.393 |
| C9:C10 | 1.388 |
| C10:C11 | 1.393 |
| C4-C12 | 1.470 |
| C12-C13 | 1.509 |
| C13-C14 | 1.495 |
| C11:C6 | 1.390 |
| C14-C12 | 1.513 |
| C1-H15 | 1.088 |
| C1-H16 | 1.087 |
| C1-H17 | 1.087 |
| C3-H18 | 1.083 |
| C7-H19 | 1.080 |
| C8-H20 | 1.081 |
| C9-H21 | 1.080 |
| C10-H22 | 1.081 |
| C11-H23 | 1.080 |
| C12-H24 | 1.080 |
| C13-H25 | 1.079 |
| C13-H26 | 1.079 |
| C14-H27 | 1.079 |
| C14-H28 | 1.079 |

| angle | value (degrees) |
| --- | --- |
| C1-S2-C3 | 99.2 |
| S2-C3-C4 | 123.6 |
| C3-C4-O5 | 117.8 |
| C3-C4-C12 | 126.6 |
| O5-C4-C12 | 115.4 |
| C4-O5-C6 | 117.9 |
| O5-C6-C7 | 115.6 |
| O5-C6-C11 | 123.7 |
| C7-C6-C11 | 120.7 |
| C6-C7-C8 | 119.6 |
| C7-C8-C9 | 120.5 |
| C8-C9-C10 | 119.3 |
| C9-C10-C11 | 120.9 |
| C10-C11-C6 | 119.0 |